## Bond dissociation enthalpies of Nc1ccc2ccc(CO)nc2c1 (calculated, isolated molecules, 298.15 K, ±0.6 kcal/mol)

bond: radicals formed | bond dissociation enthalpy (kcal/mol)
C-H: Nc1[c]c2nc(CO)ccc2cc1 + hydrogen atom ([H]) | 115.7
C-H: Nc1ccc2c[c]c(CO)nc2c1 + hydrogen atom ([H]) | 113.7
C-H: Nc1[c]cc2ccc(CO)nc2c1 + hydrogen atom ([H]) | 113.5
C-H: Nc1c[c]c2ccc(CO)nc2c1 + hydrogen atom ([H]) | 112.9
C-H: Nc1ccc2[c]cc(CO)nc2c1 + hydrogen atom ([H]) | 112.4
O-H: Nc1ccc2ccc(C[O])nc2c1 + hydrogen atom ([H]) | 107.4
C-N: amino radical ([NH2]) + OCc1ccc2cc[c]cc2n1 | 105.4
C-C: Nc1ccc2cc[c]nc2c1 + [CH2]O | 97.5
N-H: [NH]c1ccc2ccc(CO)nc2c1 + hydrogen atom ([H]) | 91.5
C-O: [CH2]c1ccc2ccc(N)cc2n1 + hydroxyl radical ([OH]) | 85.4
C-H: Nc1ccc2ccc([CH]O)nc2c1 + hydrogen atom ([H]) | 79.2